Computed electron affinities of radicals (gas phase, 298.15 K, machine-learned potential, ±0.5 kcal/mol):

| radical | anion | electron affinity (kcal/mol) |
| --- | --- | --- |
| [CH2]C(=O)NCN=C=S | [CH2-]C(=O)NCN=C=S | 49.7 |
| [CH2]C(=O)CCN=C=S | [CH2-]C(=O)CCN=C=S | 56.0 |
| [C]#CCCN=C=S | [C-]#CCCN=C=S | 78.8 |
| CC(=O)[N]CN=C=S | CC(=O)[N-]CN=C=S | 79.9 |